# Proton affinities, computed (gas phase, 298.15 K, machine-learned potential, ±0.6 kcal/mol)

## CC(=O)C1NCC2NCNCC2S1

| ion formed | atom | proton affinity (kcal/mol) |
| --- | --- | --- |
| CC(=O)C1NCC2[NH2+]CNCC2S1 | N | 228.4 |
| CC(=O)C1NCC2NC[NH2+]CC2S1 | N | 222.7 |
| CC(=O)C1[NH2+]CC2NCNCC2S1 | N | 222.4 |
| CC(=O)C1NCC2NCNCC2[SH+]1 | S | 214.4 |

## CC(=O)C1NCCC2CCCCCC21

| ion formed | atom | proton affinity (kcal/mol) |
| --- | --- | --- |
| CC(=O)C1[NH2+]CCC2CCCCCC21 | N | 232.1 |